Acidities (calculated, isolated molecules, 298.15 K, ±0.5 kcal/mol):

Nc1nc(C=O)c(F)o1

| ion formed | atom | deprotonation enthalpy (kcal/mol) |
| --- | --- | --- |
| [NH-]c1nc(C=O)c(F)o1 | N | 342.3 |

CC(=O)SCC#N

| ion formed | atom | deprotonation enthalpy (kcal/mol) |
| --- | --- | --- |
| [CH2-]C(=O)SCC#N | C | 348.6 |
| CC(=O)S[CH-]C#N | C | 352.2 |

NC(=O)C1CCC(C(F)(F)F)CC1

| ion formed | atom | deprotonation enthalpy (kcal/mol) |
| --- | --- | --- |
| [NH-]C(=O)C1CCC(C(F)(F)F)CC1 | N | 353.7 |
| NC(=O)[C-]1CCC(C(F)(F)F)CC1 | C | 368.7 |

C=CC=C(C(N)=O)C(=O)Cl

| ion formed | atom | deprotonation enthalpy (kcal/mol) |
| --- | --- | --- |
| C=CC=C(C([NH-])=O)C(=O)Cl | N | 347.1 |

C=CCOCC=COC(C)=O

| ion formed | atom | deprotonation enthalpy (kcal/mol) |
| --- | --- | --- |
| C=CCOCC=COC([CH2-])=O | C | 358.4 |